Calculated deprotonation enthalpies (gas phase, 298.15 K, machine-learned potential, ±1.8 kJ/mol):

N#CC1CCO1:

ion formed	atom	deprotonation enthalpy (kJ/mol)
N#C[C-]1CCO1	C	1576.3

O=C(O)CC1CCO1:

ion formed	atom	deprotonation enthalpy (kJ/mol)
O=C([O-])CC1CCO1	O	1427.3
O=C(O)[CH-]C1CCO1	C	1506.6

O=CC1CCO1:

ion formed	atom	deprotonation enthalpy (kJ/mol)
O=C[C-]1CCO1	C	1538.2

OB(O)C1CCO1:

ion formed	atom	deprotonation enthalpy (kJ/mol)
[O-]B(O)C1CCO1	O	1499.3

OCC1CCO1:

ion formed	atom	deprotonation enthalpy (kJ/mol)
[O-]CC1CCO1	O	1566.6

SC1CCO1:

ion formed	atom	deprotonation enthalpy (kJ/mol)
[S-]C1CCO1	S	1453.8